Enthalpies of homolysis of C#Cc1cccc(C(=O)CCc2ccccc2)c1 (calculated, isolated molecules, 298.15 K, ±0.7 kcal/mol)

bond: radicals formed | enthalpy of homolysis (kcal/mol)
C-C: [C]#C + O=C(CCc1ccccc1)c1c[c]ccc1 | 139.6
C-C: C#Cc1c[c]ccc1 + O=[C]CCc1ccccc1 | 98.1
C-C: C#Cc1cccc([C]=O)c1 + [CH2]Cc1ccccc1 | 85.6
C-C: C#Cc1cccc(C([CH2])=O)c1 + [CH2]c1ccccc1 | 72.6
C-C: C#Cc1cccc(C(=O)C[CH2])c1 + [c]1ccccc1 | 103.1
C-H: [C]#Cc1cccc(C(=O)CCc2ccccc2)c1 + [H] | 130.7
C-H: C#Cc1[c]ccc(C(=O)CCc2ccccc2)c1 + [H] | 114.0
C-H: C#Cc1c[c]cc(C(=O)CCc2ccccc2)c1 + [H] | 112.9
C-H: C#Cc1cc[c]c(C(=O)CCc2ccccc2)c1 + [H] | 112.4
C-H: C#Cc1cccc(C(=O)[CH]Cc2ccccc2)c1 + [H] | 91.8
C-H: C#Cc1cccc(C(=O)C[CH]c2ccccc2)c1 + [H] | 88.2
C-H: C#Cc1cccc(C(=O)CCc2[c]cccc2)c1 + [H] | 112.6
C-H: C#Cc1cccc(C(=O)CCc2c[c]ccc2)c1 + [H] | 112.7
C-H: C#Cc1cccc(C(=O)CCc2cc[c]cc2)c1 + [H] | 113.0
C-H: C#Cc1[c]c(C(=O)CCc2ccccc2)ccc1 + [H] | 112.4